Computed electron affinities of radicals (gas phase, 298.15 K, from a machine-learned potential, ±0.6 kcal/mol):

radical: anion, electron affinity (kcal/mol)
- [CH2]C(=O)Nc1ccc(C(=O)O)cn1: [CH2-]C(=O)Nc1ccc(C(=O)O)cn1, 54.9
- Cc1cccc([N]C[N+](=O)[O-])c1: Cc1cccc([N-]C[N+](=O)[O-])c1, 56.9
- CC(=O)[N]c1ccc(C(=O)O)cn1: CC(=O)[N-]c1ccc(C(=O)O)cn1, 77.3
- CC(=O)Nc1ccc(C([O])=O)cn1: CC(=O)Nc1ccc(C(=O)[O-])cn1, 88.2